# Reaction energies (computed, isolated molecules, 298.15 K, from a machine-learned potential, ±4 kJ/mol)

reaction	reaction enthalpy (kJ/mol)	ΔG (kJ/mol)	log10 K
CC(C)c1cccc(C(=O)O)c1 + CSCO -> CSCOC(=O)c1cccc(C(C)C)c1 + O	-7	0	-0.0
CSCOC(=O)c1cccc(C(C)(C)Cl)c1 + Cl -> CSCOC(=O)c1cccc(C(C)C)c1 + ClCl	130	124	-21.7
CC + CCc1cccc(C(=O)OCSC)c1 -> CSCOC(=O)c1cccc(C(C)C)c1 + C	-14	-10	1.8
CC(C)c1cccc(C(=O)OCSCCl)c1 + Cl -> CSCOC(=O)c1cccc(C(C)C)c1 + ClCl	116	110	-19.2
CSCOC=O + Cc1cccc(C(C)C)c1 -> CSCOC(=O)c1cccc(C(C)C)c1 + C	-46	-32	5.6
CSCOC(=O)c1cccc(C(C)C)c1Cl + Cl -> CSCOC(=O)c1cccc(C(C)C)c1 + ClCl	99	95	-16.6
CC(C)c1cccc(C(=O)OCS(C)=O)c1 + O -> CSCOC(=O)c1cccc(C(C)C)c1 + OO	208	199	-34.8
CSCOC(=O)c1cc(C(C)C)ccc1[N+](=O)[O-] + O -> CSCOC(=O)c1cccc(C(C)C)c1 + O[N+](=O)[O-]	106	99	-17.3
CSC(Cl)OC(=O)c1cccc(C(N)=O)c1 + Cl -> CSCOC(=O)c1cccc(C(N)=O)c1 + ClCl	116	112	-19.7
CSCOC(=O)c1cc(C(N)=O)ccc1[N+](=O)[O-] + O -> CSCOC(=O)c1cccc(C(N)=O)c1 + O[N+](=O)[O-]	96	89	-15.6
CSCOC(=O)c1cccc(C(=O)O)c1 + N -> CSCOC(=O)c1cccc(C(N)=O)c1 + O	0	-1	0.1
CSCO + NC(=O)c1cccc(C(=O)O)c1 -> CSCOC(=O)c1cccc(C(N)=O)c1 + O	-7	1	-0.2
CSCOC(=O)c1ccc(Cl)c(C(N)=O)c1 + Cl -> CSCOC(=O)c1cccc(C(N)=O)c1 + ClCl	110	107	-18.8
CS(=O)COC(=O)c1cccc(C(N)=O)c1 + O -> CSCOC(=O)c1cccc(C(N)=O)c1 + OO	207	199	-34.8
NC(=O)c1cccc(C(=O)OCSCCl)c1 + Cl -> CSCOC(=O)c1cccc(C(N)=O)c1 + ClCl	114	107	-18.8
CSCOC(=O)c1cccc(C)c1 + NC=O -> CSCOC(=O)c1cccc(C(N)=O)c1 + C	-32	-19	3.3
CSCOC=O + Cc1cccc(C)c1 -> CSCOC(=O)c1cccc(C)c1 + C	-47	-32	5.6
CSCOC(=O)c1ccc(Cl)c(C)c1 + Cl -> CSCOC(=O)c1cccc(C)c1 + ClCl	126	121	-21.2
CSCOC(=O)c1ccc([N+](=O)[O-])c(C)c1 + O -> CSCOC(=O)c1cccc(C)c1 + O[N+](=O)[O-]	113	106	-18.5
CSCOC(=O)c1cccc(C)c1[N+](=O)[O-] + O -> CSCOC(=O)c1cccc(C)c1 + O[N+](=O)[O-]	103	94	-16.5
Cc1cccc(C(=O)OCS(C)=O)c1 + O -> CSCOC(=O)c1cccc(C)c1 + OO	207	199	-34.9
CSCOC(=O)c1cc(C)cc(Cl)c1 + Cl -> CSCOC(=O)c1cccc(C)c1 + ClCl	121	119	-20.9
CSCOC(=O)c1cccc(CCl)c1 + Cl -> CSCOC(=O)c1cccc(C)c1 + ClCl	111	107	-18.8
CSCO + Cc1cccc(C(=O)O)c1 -> CSCOC(=O)c1cccc(C)c1 + O	-9	-1	0.1
CSCOC(=O)c1cccc(C(C)C)c1 -> CSCOC(=O)c1cccc(C2CC2)c1 + [H][H]	153	120	-21.0
CS(=O)COC(=O)c1cccc(C2CC2)c1 + O -> CSCOC(=O)c1cccc(C2CC2)c1 + OO	204	195	-34.2
CSCOC(=O)c1cc(C2CC2)ccc1[N+](=O)[O-] + O -> CSCOC(=O)c1cccc(C2CC2)c1 + O[N+](=O)[O-]	101	95	-16.6
CSCOC(=O)c1cccc(C2CC2)c1[N+](=O)[O-] + O -> CSCOC(=O)c1cccc(C2CC2)c1 + O[N+](=O)[O-]	104	95	-16.6
CSCOC=O + Cc1cccc(C2CC2)c1 -> CSCOC(=O)c1cccc(C2CC2)c1 + C	-46	-31	5.5
CSCOC(=O)c1cc(C2CC2)ccc1Cl + Cl -> CSCOC(=O)c1cccc(C2CC2)c1 + ClCl	102	99	-17.3
CCCc1cccc(C(=O)OCSC)c1 -> CSCOC(=O)c1cccc(C2CC2)c1 + [H][H]	150	116	-20.4
CSCO + O=C(O)c1cccc(C2CC2)c1 -> CSCOC(=O)c1cccc(C2CC2)c1 + O	-7	0	-0.1
C=O + CSCOC(=O)c1cccc(C)c1 -> CSCOC(=O)c1cccc(C=O)c1 + C	-50	-41	7.2
CSC(Cl)OC(=O)c1cccc(C=O)c1 + Cl -> CSCOC(=O)c1cccc(C=O)c1 + ClCl	115	112	-19.6
CSCOC(=O)c1cccc(CO)c1 -> CSCOC(=O)c1cccc(C=O)c1 + [H][H]	58	24	-4.2
CSCOC(=O)c1cccc(C(O)O)c1 -> CSCOC(=O)c1cccc(C=O)c1 + O	13	-33	5.8
CSCOC(=O)c1cccc(C(O)C#N)c1 -> CSCOC(=O)c1cccc(C=O)c1 + C#N	31	-14	2.5
CS(=O)COC(=O)c1cccc(C=O)c1 + O -> CSCOC(=O)c1cccc(C=O)c1 + OO	205	197	-34.5
CSCOC(=O)c1cccc(C=O)c1[N+](=O)[O-] + O -> CSCOC(=O)c1cccc(C=O)c1 + O[N+](=O)[O-]	85	79	-13.9
CSCOC(=O)c1ccc(Cl)c(C=O)c1 + Cl -> CSCOC(=O)c1cccc(C=O)c1 + ClCl	112	110	-19.3
CS(=O)COC(=O)c1cccc(CN)c1 + O -> CSCOC(=O)c1cccc(CN)c1 + OO	205	198	-34.6
CSC(Cl)OC(=O)c1cccc(CN)c1 + Cl -> CSCOC(=O)c1cccc(CN)c1 + ClCl	116	114	-19.9
CN + CSCOC(=O)c1cccc(C)c1 -> CSCOC(=O)c1cccc(CN)c1 + C	-17	-7	1.2
CSCOC=O + Cc1cccc(CN)c1 -> CSCOC(=O)c1cccc(CN)c1 + C	-47	-31	5.5
CSCOC(=O)c1cccc(CN)c1[N+](=O)[O-] + O -> CSCOC(=O)c1cccc(CN)c1 + O[N+](=O)[O-]	97	87	-15.3
CSCOC(=O)c1cc(CN)ccc1Cl + Cl -> CSCOC(=O)c1cccc(CN)c1 + ClCl	101	100	-17.5
CSCOC(=O)c1cc(CN)ccc1[N+](=O)[O-] + O -> CSCOC(=O)c1cccc(CN)c1 + O[N+](=O)[O-]	104	98	-17.2
CSCO + NCc1cccc(C(=O)O)c1 -> CSCOC(=O)c1cccc(CN)c1 + O	-9	0	0.0
CSCOC(=O)c1cc(Cl)ccc1Cl + Cl -> CSCOC(=O)c1cccc(Cl)c1 + ClCl	99	97	-17.0
CSCOC(=O)c1cccc(Cl)c1[N+](=O)[O-] + O -> CSCOC(=O)c1cccc(Cl)c1 + O[N+](=O)[O-]	85	79	-13.8
CSCOC(=O)c1cc(Cl)cc(Cl)c1 + Cl -> CSCOC(=O)c1cccc(Cl)c1 + ClCl	118	115	-20.2
CSCO + O=C(O)c1cccc(Cl)c1 -> CSCOC(=O)c1cccc(Cl)c1 + O	-9	-1	0.1
O=C(OCSCCl)c1cccc(Cl)c1 + Cl -> CSCOC(=O)c1cccc(Cl)c1 + ClCl	114	109	-19.0
CSCOC(=O)c1ccc([N+](=O)[O-])c(Cl)c1 + O -> CSCOC(=O)c1cccc(Cl)c1 + O[N+](=O)[O-]	94	88	-15.4
CSCOC=O + Cc1cccc(Cl)c1 -> CSCOC(=O)c1cccc(Cl)c1 + C	-42	-27	4.8
CS(=O)COC(=O)c1cccc(Cl)c1 + O -> CSCOC(=O)c1cccc(Cl)c1 + OO	205	197	-34.6
O=C(OCSCCl)c1cccc(O)c1 + Cl -> CSCOC(=O)c1cccc(O)c1 + ClCl	111	107	-18.8
CSC(Cl)OC(=O)c1cccc(O)c1 + Cl -> CSCOC(=O)c1cccc(O)c1 + ClCl	114	112	-19.6
CSCOC(=O)c1ccc([N+](=O)[O-])c(O)c1 + O -> CSCOC(=O)c1cccc(O)c1 + O[N+](=O)[O-]	132	125	-21.8
CS(=O)COC(=O)c1cccc(O)c1 + O -> CSCOC(=O)c1cccc(O)c1 + OO	204	198	-34.6
CSCOC(=O)c1ccc(Cl)c(O)c1 + Cl -> CSCOC(=O)c1cccc(O)c1 + ClCl	124	122	-21.4
CSCO + O=C(O)c1cccc(O)c1 -> CSCOC(=O)c1cccc(O)c1 + O	-9	0	0.1
CSCOC(=O)c1cccc(O)c1[N+](=O)[O-] + O -> CSCOC(=O)c1cccc(O)c1 + O[N+](=O)[O-]	110	101	-17.7
CSCOC=O + Cc1cccc(O)c1 -> CSCOC(=O)c1cccc(O)c1 + C	-46	-31	5.5
CSCOC=O + Cc1cccc(S(C)(=O)=O)c1 -> CSCOC(=O)c1cccc(S(C)(=O)=O)c1 + C	-40	-24	4.2
CSCOC(=O)c1cccc(S(=O)(=O)CCl)c1 + Cl -> CSCOC(=O)c1cccc(S(C)(=O)=O)c1 + ClCl	97	94	-16.4
CS(=O)(=O)c1cccc(C(=O)O)c1 + CSCO -> CSCOC(=O)c1cccc(S(C)(=O)=O)c1 + O	-9	0	0.0
CSCOC(=O)c1cc(S(C)(=O)=O)ccc1[N+](=O)[O-] + O -> CSCOC(=O)c1cccc(S(C)(=O)=O)c1 + O[N+](=O)[O-]	91	86	-15.1
CSCOC(=O)c1ccc(Cl)c(S(C)(=O)=O)c1 + Cl -> CSCOC(=O)c1cccc(S(C)(=O)=O)c1 + ClCl	107	103	-18.1
CSCOC(=O)c1cc([N+](=O)[O-])cc(S(C)(=O)=O)c1 + O -> CSCOC(=O)c1cccc(S(C)(=O)=O)c1 + O[N+](=O)[O-]	114	108	-18.9
CSCOC(=O)c1cc(S(C)(=O)=O)ccc1Cl + Cl -> CSCOC(=O)c1cccc(S(C)(=O)=O)c1 + ClCl	99	97	-17.1
CSC(Cl)OC(=O)c1cccc(S(C)(=O)=O)c1 + Cl -> CSCOC(=O)c1cccc(S(C)(=O)=O)c1 + ClCl	117	114	-19.9
CSC(Cl)OC(=O)c1cccc(S)c1 + Cl -> CSCOC(=O)c1cccc(S)c1 + ClCl	117	114	-19.9
CSCOC(=O)c1ccc(Cl)c(S)c1 + Cl -> CSCOC(=O)c1cccc(S)c1 + ClCl	122	119	-20.8
CSCOC(=O)c1ccc([N+](=O)[O-])c(S)c1 + O -> CSCOC(=O)c1cccc(S)c1 + O[N+](=O)[O-]	109	101	-17.6
CSCOC(=O)c1cccc(S)c1[N+](=O)[O-] + O -> CSCOC(=O)c1cccc(S)c1 + O[N+](=O)[O-]	98	89	-15.5
CS(=O)COC(=O)c1cccc(S)c1 + O -> CSCOC(=O)c1cccc(S)c1 + OO	208	199	-34.8
CSCOC=O + Cc1cccc(S)c1 -> CSCOC(=O)c1cccc(S)c1 + C	-43	-28	4.9
CSCO + O=C(O)c1cccc(S)c1 -> CSCOC(=O)c1cccc(S)c1 + O	-7	0	-0.0
O=C(OCSCCl)c1cccc(S)c1 + Cl -> CSCOC(=O)c1cccc(S)c1 + ClCl	113	107	-18.8
CSCOC(=O)c1cccc([N+](=O)[O-])c1Cl + Cl -> CSCOC(=O)c1cccc([N+](=O)[O-])c1 + ClCl	70	68	-12.0
O=C(OCSCCl)c1cccc([N+](=O)[O-])c1 + Cl -> CSCOC(=O)c1cccc([N+](=O)[O-])c1 + ClCl	112	107	-18.7
CSCO + O=C(O)c1cccc([N+](=O)[O-])c1 -> CSCOC(=O)c1cccc([N+](=O)[O-])c1 + O	-9	-1	0.2
CSCOC(=O)c1cccc(N)c1 + 2 O -> CSCOC(=O)c1cccc([N+](=O)[O-])c1 + 3 [H][H]	463	450	-78.8
CSCOC=O + Cc1cccc([N+](=O)[O-])c1 -> CSCOC(=O)c1cccc([N+](=O)[O-])c1 + C	-39	-24	4.2
CSCOC(=O)c1ccc([N+](=O)[O-])c([N+](=O)[O-])c1 + O -> CSCOC(=O)c1cccc([N+](=O)[O-])c1 + O[N+](=O)[O-]	76	69	-12.1
CS(=O)COC(=O)c1cccc([N+](=O)[O-])c1 + O -> CSCOC(=O)c1cccc([N+](=O)[O-])c1 + OO	203	196	-34.3
CSCOC(=O)c1cc([N+](=O)[O-])cc([N+](=O)[O-])c1 + O -> CSCOC(=O)c1cccc([N+](=O)[O-])c1 + O[N+](=O)[O-]	110	104	-18.2
CSCOC(=O)c1ccc([N+](=O)[O-])cc1 + O -> CSCOC(=O)c1ccccc1 + O[N+](=O)[O-]	125	117	-20.5
CSCO + O=C(O)c1ccccc1 -> CSCOC(=O)c1ccccc1 + O	-7	-1	0.1
CSCOC(=O)c1ccc(Cl)cc1 + Cl -> CSCOC(=O)c1ccccc1 + ClCl	122	120	-21.0
CS(=O)COC(=O)c1ccccc1 + O -> CSCOC(=O)c1ccccc1 + OO	208	199	-34.9
CSCOC=O + Cc1ccccc1 -> CSCOC(=O)c1ccccc1 + C	-44	-31	5.5
CSCOC(=O)c1ccccc1[N+](=O)[O-] + O -> CSCOC(=O)c1ccccc1 + O[N+](=O)[O-]	104	94	-16.5
CSCOC(=O)c1ccccc1Cl + Cl -> CSCOC(=O)c1ccccc1 + ClCl	103	99	-17.4
O=C(OCSCCl)c1ccccc1 + Cl -> CSCOC(=O)c1ccccc1 + ClCl	113	108	-18.9